Relaxed molecules, computed positions (Å). Atoms in the order of the SMILES, hydrogens last

CS[C@H](O)/C=C\C(=O)[C@@H]1CO1

Bonds of each atom but hydrogen, with their lengths:
C1: S2 1.798, H12 1.088, H13 1.089, H14 1.087
S2: C1 1.798, C3 1.842
C3: S2 1.842, O4 1.380, C5 1.496, H15 1.090
O4: C3 1.380, H16 0.974
C5: C3 1.496, C6 1.349, H17 1.084
C6: C5 1.349, C7 1.467, H18 1.081
C7: C6 1.467, O8 1.225, C9 1.497
O8: C7 1.225
C9: C7 1.497, C10 1.469, O11 1.423, H19 1.082
C10: C9 1.469, O11 1.421, H20 1.081, H21 1.084
O11: C9 1.423, C10 1.421

C3 [C@H]: H15, O4, C5 anticlockwise seen from S2
C5=C6 Z: C3 and C7 on the same side

Positions:
C1 1.597 -1.567 -1.079
S2 0.919 -2.956 -0.160
C3 -0.763 -2.315 0.229
O4 -1.580 -2.097 -0.862
C5 -0.548 -1.179 1.179
C6 -0.519 0.157 0.996
C7 -0.727 0.914 -0.243
O8 -0.960 0.441 -1.349
C9 -0.596 2.403 -0.154
C10 0.601 2.991 0.461
O11 -0.651 3.008 1.133
H12 0.973 -1.335 -1.939
H13 1.707 -0.687 -0.447
H14 2.579 -1.882 -1.424
H15 -1.187 -3.147 0.792
H16 -1.377 -1.218 -1.228
H17 -0.333 -1.522 2.185
H18 -0.330 0.772 1.865
H19 -1.097 2.936 -0.951
H20 0.949 3.949 0.102
H21 1.345 2.335 0.898

C=C[C@H](C=O)/C=C\S(C)(=O)=O

Bonds of each atom but hydrogen, with their lengths:
C1: C2 1.331, H12 1.079, H13 1.083
C2: C1 1.331, C3 1.505, H14 1.086
C3: C2 1.505, C4 1.525, C6 1.503, H15 1.090
C4: C3 1.525, O5 1.205, H16 1.102
O5: C4 1.205
C6: C3 1.503, C7 1.334, H17 1.084
C7: C6 1.334, S8 1.758, H18 1.081
S8: C7 1.758, C9 1.761, O10 1.437, O11 1.433
C9: S8 1.761, H19 1.085, H20 1.087, H21 1.088
O10: S8 1.437
O11: S8 1.433

C3 [C@H]: H15, C4, C6 anticlockwise seen from C2
C6=C7 Z: C3 and S8 on the same side

Positions:
C1 1.967 -2.818 -1.111
C2 1.862 -1.739 -0.338
C3 0.662 -0.831 -0.322
C4 1.051 0.430 -1.086
O5 1.257 1.506 -0.584
C6 0.199 -0.539 1.078
C7 -0.871 0.163 1.454
S8 -2.040 0.899 0.367
C9 -1.647 2.614 0.450
O10 -1.785 0.451 -0.974
O11 -3.334 0.703 0.951
H12 2.860 -3.424 -1.107
H13 1.155 -3.125 -1.758
H14 2.689 -1.451 0.304
H15 -0.140 -1.290 -0.900
H16 1.183 0.269 -2.168
H17 0.810 -0.946 1.875
H18 -1.117 0.301 2.498
H19 -0.628 2.756 0.104
H20 -1.777 2.955 1.474
H21 -2.359 3.111 -0.206